Reaction thermochemistry (calculated, isolated molecules, 298.15 K, machine-learned potential, ±3 kJ/mol)

reaction: type, ΔH (kJ/mol), ΔG (kJ/mol), log10 K
Brc1csc(C2CC2)n1 + ClCl ⇌ ClC1CC1c1nc(Br)cs1 + Cl: chlorination of a saturated carbon, -116, -113, 19.8
Brc1csc(Cc2ccccc2)n1 + ClCl ⇌ ClC(c1ccccc1)c1nc(Br)cs1 + Cl: chlorination of a saturated carbon, -109, -106, 18.6
Brc1cscn1 + O[N+](=O)[O-] ⇌ O=[N+]([O-])c1nc(Br)cs1 + O: nitration of the aromatic ring with nitric acid, -93, -88, 15.4
Brc1nc(-c2ccccc2)cs1 + ClCl ⇌ Clc1sc(Br)nc1-c1ccccc1 + Cl: chlorination of the aromatic ring, -97, -95, 16.6
Brc1nc(C2CC2)cs1 + [H][H] ⇌ CCCc1csc(Br)n1: opening of the three-membered ring with hydrogen, -156, -123, 21.6
Brc1nccs1 + ClCl ⇌ Clc1csc(Br)n1 + Cl: chlorination of the aromatic ring, -113, -111, 19.4